Calculated isomers of C11H11NO (gas phase, 298.15 K, from a machine-learned potential, ±1 kJ/mol):

isomer: enthalpy above the lowest of these (kJ/mol)
- COC/C=C\c1cccc(C#N)c1: 7
- COC/C=C/c1cccc(C#N)c1: 0